Calculated effects of one substituent (isolated molecules, 298.15 K, ±2 kJ/mol)

Addition of bromine to the C=C bond with BrBr

{"substituent": "4-pyridyl", "molecule": "C1=C(c2ccco2)CC1c1ccncc1", "product": "BrC1C(c2ccncc2)CC1(Br)c1ccco1", "reaction_enthalpy_kj_per_mol": -116.4}
{"substituent": "4-chlorophenyl", "molecule": "Clc1ccc(C2C=C(c3ccco3)C2)cc1", "product": "Clc1ccc(C2CC(Br)(c3ccco3)C2Br)cc1", "reaction_enthalpy_kj_per_mol": -117.8}
{"substituent": "propargyl", "molecule": "C#CCC1C=C(c2ccco2)C1", "product": "C#CCC1CC(Br)(c2ccco2)C1Br", "reaction_enthalpy_kj_per_mol": -119.9}
{"substituent": "carbamoyl", "molecule": "NC(=O)C1C=C(c2ccco2)C1", "product": "NC(=O)C1CC(Br)(c2ccco2)C1Br", "reaction_enthalpy_kj_per_mol": -118.1}
{"substituent": "4-methylphenyl", "molecule": "Cc1ccc(C2C=C(c3ccco3)C2)cc1", "product": "Cc1ccc(C2CC(Br)(c3ccco3)C2Br)cc1", "reaction_enthalpy_kj_per_mol": -119.9}
{"substituent": "methylsulfonyl", "molecule": "CS(=O)(=O)C1C=C(c2ccco2)C1", "product": "CS(=O)(=O)C1CC(Br)(c2ccco2)C1Br", "reaction_enthalpy_kj_per_mol": -115.0}
{"substituent": "methoxycarbonyl", "molecule": "COC(=O)C1C=C(c2ccco2)C1", "product": "COC(=O)C1CC(Br)(c2ccco2)C1Br", "reaction_enthalpy_kj_per_mol": -115.9}
{"substituent": "H", "molecule": "C1=C(c2ccco2)CC1", "product": "BrC1CCC1(Br)c1ccco1", "reaction_enthalpy_kj_per_mol": -115.4}
{"substituent": "mercapto", "molecule": "SC1C=C(c2ccco2)C1", "product": "SC1CC(Br)(c2ccco2)C1Br", "reaction_enthalpy_kj_per_mol": -113.5}
{"substituent": "tert-butyl", "molecule": "CC(C)(C)C1C=C(c2ccco2)C1", "product": "CC(C)(C)C1CC(Br)(c2ccco2)C1Br", "reaction_enthalpy_kj_per_mol": -118.7}
{"substituent": "4-methoxyphenyl", "molecule": "COc1ccc(C2C=C(c3ccco3)C2)cc1", "product": "COc1ccc(C2CC(Br)(c3ccco3)C2Br)cc1", "reaction_enthalpy_kj_per_mol": -118.9}
{"substituent": "acetoxy", "molecule": "CC(=O)OC1C=C(c2ccco2)C1", "product": "CC(=O)OC1CC(Br)(c2ccco2)C1Br", "reaction_enthalpy_kj_per_mol": -114.5}

Bond dissociation enthalpy

{"substituent": "vinyl", "molecule": "C=CCOCOC(C)=O", "product": "C=C[CH]OCOC(C)=O + [H]", "bond_dissociation_enthalpy_kj_per_mol": 338.4}
{"substituent": "hydroxy", "molecule": "CC(=O)OCOCO", "product": "CC(=O)OCO[CH]O + [H]", "bond_dissociation_enthalpy_kj_per_mol": 403.9}
{"substituent": "bromo", "molecule": "CC(=O)OCOCBr", "product": "CC(=O)OCO[CH]Br + [H]", "bond_dissociation_enthalpy_kj_per_mol": 412.6}
{"substituent": "acetoxy", "molecule": "CC(=O)OCOCOC(C)=O", "product": "CC(=O)O[CH]OCOC(C)=O + [H]", "bond_dissociation_enthalpy_kj_per_mol": 412.8}
{"substituent": "2-hydroxyethyl", "molecule": "CC(=O)OCOCCCO", "product": "CC(=O)OCO[CH]CCO + [H]", "bond_dissociation_enthalpy_kj_per_mol": 407.5}
{"substituent": "methyl", "molecule": "CCOCOC(C)=O", "product": "C[CH]OCOC(C)=O + [H]", "bond_dissociation_enthalpy_kj_per_mol": 402.7}
{"substituent": "trimethylsilyl", "molecule": "CC(=O)OCOC[Si](C)(C)C", "product": "CC(=O)OCO[CH][Si](C)(C)C + [H]", "bond_dissociation_enthalpy_kj_per_mol": 384.2}
{"substituent": "acetyl", "molecule": "CC(=O)COCOC(C)=O", "product": "CC(=O)[CH]OCOC(C)=O + [H]", "bond_dissociation_enthalpy_kj_per_mol": 364.7}
{"substituent": "fluoromethyl", "molecule": "CC(=O)OCOCCF", "product": "CC(=O)OCO[CH]CF + [H]", "bond_dissociation_enthalpy_kj_per_mol": 401.2}
{"substituent": "trifluoromethyl", "molecule": "CC(=O)OCOCC(F)(F)F", "product": "CC(=O)OCO[CH]C(F)(F)F + [H]", "bond_dissociation_enthalpy_kj_per_mol": 409.4}
{"substituent": "tert-butyl", "molecule": "CC(=O)OCOCC(C)(C)C", "product": "CC(=O)OCO[CH]C(C)(C)C + [H]", "bond_dissociation_enthalpy_kj_per_mol": 405.3}
{"substituent": "phenyl", "molecule": "CC(=O)OCOCc1ccccc1", "product": "CC(=O)OCO[CH]c1ccccc1 + [H]", "bond_dissociation_enthalpy_kj_per_mol": 358.5}
{"substituent": "dimethylamino", "molecule": "CC(=O)OCOCN(C)C", "product": "CC(=O)OCO[CH]N(C)C + [H]", "bond_dissociation_enthalpy_kj_per_mol": 397.6}
{"substituent": "cyclopropyl", "molecule": "CC(=O)OCOCC1CC1", "product": "CC(=O)OCO[CH]C1CC1 + [H]", "bond_dissociation_enthalpy_kj_per_mol": 398.5}
{"substituent": "amino", "molecule": "CC(=O)OCOCN", "product": "CC(=O)OCO[CH]N + [H]", "bond_dissociation_enthalpy_kj_per_mol": 398.3}
{"substituent": "methylsulfonyl", "molecule": "CC(=O)OCOCS(C)(=O)=O", "product": "CC(=O)OCO[CH]S(C)(=O)=O + [H]", "bond_dissociation_enthalpy_kj_per_mol": 413.0}
{"substituent": "formyl", "molecule": "CC(=O)OCOCC=O", "product": "CC(=O)OCO[CH]C=O + [H]", "bond_dissociation_enthalpy_kj_per_mol": 355.9}
{"substituent": "hydroxymethyl", "molecule": "CC(=O)OCOCCO", "product": "CC(=O)OCO[CH]CO + [H]", "bond_dissociation_enthalpy_kj_per_mol": 407.3}
{"substituent": "isopropyl", "molecule": "CC(=O)OCOCC(C)C", "product": "CC(=O)OCO[CH]C(C)C + [H]", "bond_dissociation_enthalpy_kj_per_mol": 404.8}
{"substituent": "cyano", "molecule": "CC(=O)OCOCC#N", "product": "CC(=O)OCO[CH]C#N + [H]", "bond_dissociation_enthalpy_kj_per_mol": 382.9}

Proton affinity

{"substituent": "cyanomethyl", "molecule": "N#CCC(NCl)C(=O)O", "product": "N#CCC(NCl)C(O)=[OH+]", "proton_affinity_kj_per_mol": 779.0}
{"substituent": "benzyl", "molecule": "O=C(O)C(Cc1ccccc1)NCl", "product": "OC(=[OH+])C(Cc1ccccc1)NCl", "proton_affinity_kj_per_mol": 838.6}
{"substituent": "H", "molecule": "O=C(O)CNCl", "product": "OC(=[OH+])CNCl", "proton_affinity_kj_per_mol": 804.9}
{"substituent": "carboxy", "molecule": "O=C(O)C(NCl)C(=O)O", "product": "O=C(O)C(NCl)C(O)=[OH+]", "proton_affinity_kj_per_mol": 813.4}
{"substituent": "4-fluorophenyl", "molecule": "O=C(O)C(NCl)c1ccc(F)cc1", "product": "OC(=[OH+])C(NCl)c1ccc(F)cc1", "proton_affinity_kj_per_mol": 823.5}
{"substituent": "acetoxy", "molecule": "CC(=O)OC(NCl)C(=O)O", "product": "CC(=O)OC(NCl)C(O)=[OH+]", "proton_affinity_kj_per_mol": 823.7}
{"substituent": "4-aminophenyl", "molecule": "Nc1ccc(C(NCl)C(=O)O)cc1", "product": "Nc1ccc(C(NCl)C(O)=[OH+])cc1", "proton_affinity_kj_per_mol": 851.9}